**Torsional energies, calculated (gas phase, the rest relaxed at each angle, atoms numbered as in the SMILES, hydrogens last, machine-learned potential, ±0.4 kJ/mol)**

CC[C@@H]1C=CC=CC1=O

C1-C2-C3-C4 angle (degrees): energy (kJ/mol)
0: 20.3
30: 11.5
60: 0.0
90: 7.4
120: 21.4
150: 15.1
180: 3.8
210: 6.5
240: 12.2
270: 7.3
300: 2.0
330: 11.6

N#CCC1=CC(=O)C=CC1=O

C2-C3-C4-C5 angle (degrees): energy (kJ/mol)
0: 0.0
30: 3.9
60: 9.4
90: 8.5
120: 8.7
150: 18.8
180: 30.8
210: 18.8
240: 8.7
270: 8.5
300: 9.4
330: 3.9

C=C[C@@H]1C[C@@H]1Cl

C1-C2-C3-C4 angle (degrees): energy (kJ/mol)
0: 6.3
30: 9.7
60: 16.7
90: 16.2
120: 11.7
150: 12.0
180: 5.5
210: 0.0
240: 2.8
270: 9.8
300: 8.5
330: 4.9

[SiH3]CCCBr

Si1-C2-C3-C4 angle (degrees): energy (kJ/mol)
0: 20.6
30: 9.7
60: 1.9
90: 6.0
120: 11.1
150: 4.5
180: 0.0
210: 4.5
240: 11.1
270: 6.0
300: 1.9
330: 9.7

CP(C)c1cccc(CCl)c1

C1-P2-C4-C5 angle (degrees): energy (kJ/mol)
0: 1.1
30: 1.2
60: 0.3
90: 0.6
120: 0.2
150: 0.7
180: 0.3
210: 0.7
240: 0.2
270: 0.6
300: 0.3
330: 1.2